## Calculated deprotonation enthalpies (gas phase, 298.15 K, ±0.4 kcal/mol)

### NCC(=O)S

ion formed: atom, deprotonation enthalpy (kcal/mol)
NCC(=O)[S-]: S, 332.6
N[CH-]C(=O)S: C, 358.5

### O=C(S)CB(O)O

O=C([S-])CB(O)O: S, 328.9
O=C(S)[CH-]B(O)O: C, 340.0
O=C(S)CB([O-])O: O, 348.2

### O=C(S)CCF

O=C([S-])CCF: S, 330.6
O=C(S)[CH-]CF: C, 348.7